**Geometry and vibrations of CO[C@@H]1CN(Br)CCO1, C5H10BrNO2 (calculated, gas phase, Å, at the energy minimum)**

Harmonic vibrations (cm^-1): 90, 94, 141, 191, 233, 259, 286, 316, 359, 426, 535, 578, 650, 773, 857, 889, 922, 938, 1053, 1055, 1092, 1112, 1139, 1177, 1187, 1192, 1225, 1252, 1301, 1312, 1363, 1384, 1398, 1400, 1421, 1479, 1487, 1498, 1499, 1503, 1521, 2990, 2997, 3015, 3029, 3051, 3089, 3109, 3126, 3127, 3154
Zero-point energy: 414 kJ/mol
Entropy at 298.15 K (vibrations below 60 cm^-1 counted as 60): 400.4 J/(mol K)
Rotational constants (GHz): 2.739, 0.571, 0.514

19
CO[C@@H]1CN(Br)CCO1
O -0.932 0.687 0.545
C 0.118 2.083 -1.690
C 0.437 0.813 0.243
H -2.507 -0.562 0.393
O 0.675 0.908 -1.127
H -1.398 -0.612 -0.998
C -0.721 -1.715 0.717
H -0.815 -1.673 1.809
C -1.463 -0.551 0.090
H 0.534 2.974 -1.212
C 1.240 -0.360 0.789
H 2.271 -0.277 0.454
Br 1.654 -3.049 1.039
H 0.382 2.081 -2.743
N 0.672 -1.610 0.284
H 0.746 1.734 0.748
H -0.967 2.098 -1.583
H -1.130 -2.658 0.359
H 1.207 -0.313 1.884